## Geometry, calculated (gas phase, Å, at the energy minimum)

30
C13H13F3O
C 0.186 -0.096 -0.115
H 4.191 -1.930 4.270
C 0.891 0.884 0.471
H -2.424 -1.474 -3.662
H 1.768 0.002 4.486
H 2.460 -2.334 3.884
C -0.854 0.155 -1.117
C 2.143 -0.566 1.841
C -2.820 0.551 -3.075
H 4.162 -0.127 2.542
C -2.174 -0.676 -2.978
H 1.234 -1.017 2.254
F -4.104 2.028 -4.383
C 3.230 -1.577 3.930
H 0.391 -1.132 0.115
F -3.621 0.109 -5.240
C -1.531 1.375 -1.219
O 1.852 0.759 1.405
H -1.319 2.170 -0.518
H -3.012 2.525 -2.257
C -1.202 -0.867 -2.008
C 3.207 -0.499 2.883
H 3.496 0.412 4.885
C 2.815 -0.180 4.295
F -5.078 0.249 -3.666
H 0.743 1.925 0.218
H 2.464 -1.162 0.982
C -2.499 1.576 -2.191
C -3.902 0.738 -4.092
H -0.694 -1.821 -1.942
SMILES: FC(F)(F)c1ccc(/C=C/OCC2CC2)cc1